**Conformers, calculated (isolated molecules, atoms numbered as in the SMILES, hydrogens last, ±0.4 kJ/mol)**

CSCNC(=O)CO

| conformer | shape | ΔE (kJ/mol) |
| --- | --- | --- |
| 1 | C1-S2-C3-N4 66°; S2-C3-N4-C5 -104°; C3-N4-C5-O6 -6°; N4-C5-C7-O8 -180°; C5-C7-O8-H17 -1°; hydrogen bond O8-H···O6 1.99 Å | 0.0 |
| 2 | C1-S2-C3-N4 66°; S2-C3-N4-C5 -106°; C3-N4-C5-O6 -4°; N4-C5-C7-O8 -7°; C5-C7-O8-H17 174° | 2.6 |
| 3 | C1-S2-C3-N4 67°; S2-C3-N4-C5 -106°; C3-N4-C5-O6 -3°; N4-C5-C7-O8 -11°; C5-C7-O8-H17 -90° | 3.2 |

CSCNC(=O)COS(=O)(=O)O

| conformer | shape | ΔE (kJ/mol) |
| --- | --- | --- |
| 1 | C1-S2-C3-N4 -66°; S2-C3-N4-C5 104°; C3-N4-C5-O6 8°; N4-C5-C7-O8 171°; C5-C7-O8-S9 -63°; hydrogen bond O12-H···O6 1.69 Å | 0.0 |
| 2 | C1-S2-C3-N4 67°; S2-C3-N4-C5 -106°; C3-N4-C5-O6 -2°; N4-C5-C7-O8 -155°; C5-C7-O8-S9 -82°; hydrogen bond O12-H···O6 1.66 Å | 3.7 |
| 3 | C1-S2-C3-N4 69°; S2-C3-N4-C5 -107°; C3-N4-C5-O6 -1°; N4-C5-C7-O8 -158°; C5-C7-O8-S9 -80°; hydrogen bond O12-H···O6 1.66 Å | 3.8 |
| 4 | C1-S2-C3-N4 67°; S2-C3-N4-C5 -105°; C3-N4-C5-O6 169°; N4-C5-C7-O8 -178°; C5-C7-O8-S9 -70°; hydrogen bond O12-H···O6 1.67 Å | 11.4 |
| 5 | C1-S2-C3-N4 -71°; S2-C3-N4-C5 -85°; C3-N4-C5-O6 -8°; N4-C5-C7-O8 156°; C5-C7-O8-S9 81°; hydrogen bond O12-H···O6 1.66 Å | 12.2 |

CSCNC(=O)COc1ccccc1

| conformer | shape | ΔE (kJ/mol) |
| --- | --- | --- |
| 1 | C1-S2-C3-N4 67°; S2-C3-N4-C5 -109°; C3-N4-C5-O6 -4°; N4-C5-C7-O8 -25°; C5-C7-O8-C9 -76° | 0.0 |
| 2 | C1-S2-C3-N4 68°; S2-C3-N4-C5 -125°; C3-N4-C5-O6 -4°; N4-C5-C7-O8 -28°; C5-C7-O8-C9 -74° | 0.4 |
| 3 | C1-S2-C3-N4 66°; S2-C3-N4-C5 -133°; C3-N4-C5-O6 -5°; N4-C5-C7-O8 -29°; C5-C7-O8-C9 -71° | 0.7 |
| 4 | C1-S2-C3-N4 66°; S2-C3-N4-C5 -107°; C3-N4-C5-O6 -3°; N4-C5-C7-O8 16°; C5-C7-O8-C9 79° | 2.3 |
| 5 | C1-S2-C3-N4 65°; S2-C3-N4-C5 -105°; C3-N4-C5-O6 -5°; N4-C5-C7-O8 -5°; C5-C7-O8-C9 -179° | 2.5 |

CSCNC(=O)CP(=O)(O)O

| conformer | shape | ΔE (kJ/mol) |
| --- | --- | --- |
| 1 | C1-S2-C3-N4 68°; S2-C3-N4-C5 -107°; C3-N4-C5-O6 -3°; N4-C5-C7-P8 134°; C5-C7-P8-O9 178°; hydrogen bond O11-H···O6 1.80 Å | 0.0 |
| 2 | C1-S2-C3-N4 66°; S2-C3-N4-C5 -107°; C3-N4-C5-O6 -3°; N4-C5-C7-P8 131°; C5-C7-P8-O9 -74°; hydrogen bond O10-H···O6 1.80 Å | 0.9 |
| 3 | C1-S2-C3-N4 67°; S2-C3-N4-C5 -100°; C3-N4-C5-O6 -7°; N4-C5-C7-P8 -43°; C5-C7-P8-O9 60°; hydrogen bond N4-H···O9 2.11 Å | 7.2 |
| 4 | C1-S2-C3-N4 -54°; S2-C3-N4-C5 -70°; C3-N4-C5-O6 176°; N4-C5-C7-P8 130°; C5-C7-P8-O9 -179°; hydrogen bond O11-H···O6 1.80 Å | 14.7 |

CSCNC(=O)CSC

| conformer | shape | ΔE (kJ/mol) |
| --- | --- | --- |
| 1 | C1-S2-C3-N4 71°; S2-C3-N4-C5 -100°; C3-N4-C5-O6 -6°; N4-C5-C7-S8 -27°; C5-C7-S8-C9 -66° | 0.0 |
| 2 | C1-S2-C3-N4 66°; S2-C3-N4-C5 -105°; C3-N4-C5-O6 -5°; N4-C5-C7-S8 24°; C5-C7-S8-C9 69° | 2.4 |
| 3 | C1-S2-C3-N4 63°; S2-C3-N4-C5 -103°; C3-N4-C5-O6 -11°; N4-C5-C7-S8 -87°; C5-C7-S8-C9 -67° | 3.8 |
| 4 | C1-S2-C3-N4 -65°; S2-C3-N4-C5 104°; C3-N4-C5-O6 5°; N4-C5-C7-S8 -30°; C5-C7-S8-C9 164° | 12.0 |

CSCNC(=O)C[N+](=O)[O-]

| conformer | shape | ΔE (kJ/mol) |
| --- | --- | --- |
| 1 | C1-S2-C3-N4 -66°; S2-C3-N4-C5 104°; C3-N4-C5-O6 3°; N4-C5-C7-N8 -29°; C5-C7-N8-O9 -113°; hydrogen bond N4-H···O10 2.07 Å | 0.0 |
| 2 | C1-S2-C3-N4 66°; S2-C3-N4-C5 -107°; C3-N4-C5-O6 -7°; N4-C5-C7-N8 -43°; C5-C7-N8-O9 71°; hydrogen bond N4-H···O9 2.09 Å | 0.1 |
| 3 | C1-S2-C3-N4 66°; S2-C3-N4-C5 -106°; C3-N4-C5-O6 -8°; N4-C5-C7-N8 -107°; C5-C7-N8-O9 49° | 6.8 |